Enthalpies of isomers (computed, isolated molecules, 298.15 K)

C11H16O2 (±2 kJ/mol):

| isomer | ΔH relative to the lowest isomer listed (kJ/mol) |
| --- | --- |
| C=CO[C@H](/C=C/CC(C)=O)C(=C)C | 152 |
| C=CC[C@H]1C=CCC[C@@H]1OC(C)=O | 0 |
| C#CC[C@@H]1CC[C@@H](CC(=O)O)CC1 | 22 |

C8H12O (±0.8 kJ/mol):

| isomer | ΔH relative to the lowest isomer listed (kJ/mol) |
| --- | --- |
| C=C(C)[C@H]1C[C@@H]1C(C)=O | 0 |
| C=C(C)[C@H]1C[C@H]1C(C)=O | 9 |